Geometry, computed (isolated molecules, Å, at the energy minimum)

27
C11H14ClF
C -2.5772 1.5694 -1.6219
F -1.4907 -1.1351 2.0682
H 2.7900 0.3802 1.9399
H -0.2183 1.0655 -3.9977
H 1.3367 1.0233 0.4934
Cl 3.6681 -1.1626 0.4151
H 0.9409 -0.9526 2.8903
C -0.4734 0.9240 -0.6122
C -0.8347 -1.6230 0.9374
H 1.1312 0.5697 -1.9913
H 1.4900 -2.3841 2.0306
H 0.9520 -1.3533 -0.1286
C 0.3483 0.5740 0.5980
H -3.6145 1.8529 -1.5119
C -0.6704 1.1255 -3.0175
H -2.5999 1.7047 -3.7649
C -1.8134 1.2891 -0.4930
C 0.5068 -0.9416 0.7825
C -2.0078 1.4871 -2.8874
H -1.4810 -1.4320 0.0826
C 2.8002 -0.7050 1.9149
H 3.4068 -1.0689 2.7382
H -2.2604 1.3480 0.4913
C 1.4077 -1.2972 1.9637
H -0.1109 0.9939 1.4947
H -0.7150 -2.6980 1.0730
C 0.0888 0.8460 -1.8873

Structure: FC[C@H](CCCl)Cc1ccccc1

27
C10H14N2O
H 1.0743 -0.8571 -2.9059
H 2.9367 2.7542 1.1602
C -1.3871 -2.1728 0.8319
C -0.2445 -1.3379 -1.2024
N -1.4256 -2.0984 2.2916
H -1.1405 -1.2696 -1.8156
H 1.8701 -0.7467 -1.2531
H -1.0732 -3.1497 0.4517
N 1.9344 3.2974 -0.5499
H -2.1764 -2.6696 2.6539
H -2.3964 -1.9857 0.4575
C 1.1358 1.6027 0.9583
C 0.0082 1.3670 0.1737
H -1.2338 0.3636 1.5990
C -0.4483 -1.1106 0.2683
H -1.9056 0.4462 -0.0255
C 0.8491 3.0742 -1.2934
C 2.0564 2.5623 0.5600
C -0.1258 2.1341 -0.9789
H -0.5691 -2.4751 2.6767
C -0.9819 0.3006 0.5407
H -0.9803 2.0042 -1.6300
H 1.2965 1.0463 1.8726
H 0.7545 3.6772 -2.1876
C 1.0407 -1.1009 -1.8523
O 0.6046 -2.4330 -1.5552
H 0.5270 -1.2226 0.7540

Structure: NC[C@H](Cc1ccncc1)[C@H]1CO1

27
C10H14N2O
H 3.9176 -1.1260 1.0127
H -1.2178 -1.2568 -0.0752
H -2.6669 -0.4358 0.4915
H -1.3434 1.2125 3.6153
C 2.2350 -0.0450 0.2300
H -2.7850 -1.1906 -1.8349
H -2.8998 0.4250 -1.7749
O -0.1062 2.0519 2.1024
N 3.0240 -2.1984 -0.4954
C 2.0326 -2.2023 -1.3910
H 0.6902 2.0005 -0.4988
H -0.1337 1.1663 -1.8204
C 1.1097 -1.1736 -1.5321
H -2.2210 2.1461 2.2978
C -1.0197 0.8736 0.1143
H 2.3617 0.7972 0.8980
C -1.8364 -0.3692 -0.2212
H 0.3264 -1.2339 -2.2759
N -2.2677 -0.3497 -1.6173
H -0.0588 -0.0467 1.8726
C -0.6190 0.8304 1.5628
C 1.2003 -0.0575 -0.7028
C 0.2093 1.0670 -0.7922
C 3.1084 -1.1239 0.2934
H 1.9751 -3.0752 -2.0290
C -1.3590 1.5587 2.5902
H -1.6557 1.7551 -0.0198

Structure: NC[C@H](Cc1ccncc1)[C@@H]1CO1

34
C13H16N2O2S
H 2.2492 -0.4686 -2.1226
H -2.9587 -1.5510 2.5959
C -2.7836 -0.7259 1.9239
C 0.2196 -1.4789 -0.3370
H 0.0432 -2.1846 2.2625
H 3.1706 -0.4359 0.3529
H -0.7462 -1.8449 -0.0123
H -0.0332 -1.2926 -2.4628
H 0.9461 1.5506 -0.2507
C 1.4202 0.1813 -1.8293
H -1.2221 3.4690 -1.0232
H 2.6267 1.6291 -0.7734
C 1.8017 0.9497 -0.5604
N -3.6923 -0.4443 1.0300
H -2.8763 3.1219 -0.4465
H 1.1513 -3.3438 0.4273
C 1.3721 -2.3926 -0.0358
C 1.1805 -1.1316 0.7748
O -1.3151 2.0014 0.3520
H -2.0776 2.0141 -1.5882
C -1.9259 2.6918 -0.7514
C 0.1546 -0.6553 -1.5975
H -0.6895 0.0334 -1.5207
C 0.6834 -1.3052 2.1843
H 2.2760 0.5652 1.4828
N 0.9481 1.8758 -3.7716
S -0.2168 0.1286 2.8593
H 2.2116 -2.4066 -0.7180
H 1.5179 -1.4384 2.8767
C 1.1809 1.1139 -2.9327
C -1.6492 0.1283 1.8695
C 2.1868 -0.0082 0.5596
O -3.1721 0.6759 0.3325
C -1.9820 0.9784 0.8502

Structure: COc1oncc1SC[C@]12CC[C@H](C#N)C[C@H]1C2

31
C12H17NO
C -2.9084 -1.4776 0.2638
C 1.4713 0.4376 -1.4655
H -0.7239 -2.7255 -0.0948
H -2.7614 -2.1884 1.0772
H -1.7731 1.3898 1.7981
C -1.9884 -0.2703 0.4099
O 0.6894 0.3090 2.0954
N 0.3902 0.3920 0.6972
H -3.2512 1.0595 -0.7394
C 3.8590 0.7274 -1.6735
C 1.5816 0.4555 -0.0704
H 0.3832 1.1553 2.4338
C 2.8341 0.6163 0.5151
C -2.3296 0.4568 1.7143
C -0.0645 -1.9014 0.1269
C 3.9630 0.7515 -0.2909
H 4.9301 0.8716 0.1772
H -2.7436 -1.9942 -0.6817
H -3.9469 -1.1472 0.2854
H -2.0670 0.1825 -1.7153
H 2.5006 0.5523 -3.3307
C 2.6022 0.5693 -2.2546
H -1.5499 1.5421 -0.7047
C -0.5315 -0.6835 0.3987
C -2.2254 0.6891 -0.7621
H 0.4998 0.3190 -1.9234
H 2.9230 0.6287 1.5888
H -3.3919 0.7038 1.7233
H -2.1090 -0.1627 2.5825
H 0.9999 -2.0891 0.1117
H 4.7384 0.8307 -2.2924

Structure: C=C(N(O)c1ccccc1)C(C)(C)C

20
C6H10N2O2
H 0.7984 2.9785 1.0009
H 1.3341 -3.2315 1.1339
N -0.4603 -1.2903 1.4942
O -1.6696 1.0292 -2.1309
C 0.4465 -1.3585 0.6030
H 2.4714 -1.9980 0.5492
C 1.0257 2.9196 -0.0555
C -1.5126 0.5801 -1.0126
H -0.3862 -2.0810 2.1230
C 1.4792 -2.4258 0.4209
H -3.2801 -0.3917 -0.8302
H 0.8077 1.8487 -1.8577
C -0.2098 0.7897 -0.2280
H -2.1795 -0.5933 0.5172
H -0.4289 0.9592 0.8254
C 0.5989 1.9019 -0.7985
H 1.6046 3.7238 -0.4851
O 0.5879 -0.4137 -0.3396
H 1.4188 -2.8192 -0.5917
N -2.4460 -0.1278 -0.3378

Structure: C=C[C@H](OC(C)=N)C(N)=O